## Enthalpies of isomers (computed, gas phase, 298.15 K)

### C13H11N3 (±3 kJ/mol)

isomer	ΔH relative to the lowest isomer listed (kJ/mol)
C=C[C@H](C#N)N/C=C/c1ccc(C#N)cc1	157
N#CCc1cccnc1-c1ccc(N)cc1	0

### C8H11F3O2 (±1 kJ/mol)

isomer	ΔH relative to the lowest isomer listed (kJ/mol)
CC[C@H]1CC[C@@H](OC(F)(F)F)C1=O	3
CC[C@H]1CC[C@H](OC(F)(F)F)C1=O	0

### C5H8N2O3S (±0.9 kJ/mol)

isomer	ΔH relative to the lowest isomer listed (kJ/mol)
C[S@](=O)N[C@@H](CC#N)C(=O)O	7
C[S@](=O)N[C@H](CC#N)C(=O)O	0